Geometry (calculated, gas phase, Å, at the energy minimum)

17
C5H8N2O2
O 1.50 -1.14 -3.06
H -1.68 1.33 3.43
H -2.34 0.70 1.90
H -1.18 -0.27 2.84
C -1.47 0.74 2.55
N 1.02 1.32 0.06
H 0.75 -2.43 -1.66
H -1.16 -1.06 0.40
H -0.45 -1.52 -2.58
N 1.32 0.59 -1.04
H 1.93 -0.33 -2.77
C 0.47 -0.43 -1.01
H 1.52 2.16 0.27
O -0.39 1.39 1.89
C 0.01 0.78 0.77
C -0.39 -0.37 0.12
C 0.53 -1.46 -2.10

Structure: COc1cc(CO)n[nH]1